Bonds broken and formed (calculated, isolated molecules, 298.15 K, bond dissociation enthalpies in kJ/mol, from a machine-learned potential, ±2 kJ/mol)

C=CCC(C#N)CBr + ClCl (chlorine) → Cl (hydrogen chloride) + C=CCC(C#N)C(Cl)Br
Broken: H-C in C=CCC(C#N)CBr 419, Cl-Cl in ClCl (chlorine) 242
Formed: H-Cl in Cl (hydrogen chloride) 431, C-Cl in C=CCC(C#N)C(Cl)Br 331
ΔH = 661 - 762 = -101 kJ/mol